Bond lengths and angles, computed (gas phase, atoms numbered as in the SMILES, hydrogens last):

CC/C=N/C(=O)CSC

{"bond": "C1-C2", "length_angstrom": 1.517}
{"bond": "C2-C3", "length_angstrom": 1.492}
{"bond": "C3=N4", "length_angstrom": 1.270}
{"bond": "N4-C5", "length_angstrom": 1.401}
{"bond": "C5=O6", "length_angstrom": 1.210}
{"bond": "C5-C7", "length_angstrom": 1.507}
{"bond": "C7-S8", "length_angstrom": 1.810}
{"bond": "S8-C9", "length_angstrom": 1.802}
{"bond": "C1-H10", "length_angstrom": 1.088}
{"bond": "C1-H11", "length_angstrom": 1.088}
{"bond": "C1-H12", "length_angstrom": 1.088}
{"bond": "C2-H13", "length_angstrom": 1.094}
{"bond": "C2-H14", "length_angstrom": 1.094}
{"bond": "C3-H15", "length_angstrom": 1.093}
{"bond": "C7-H16", "length_angstrom": 1.088}
{"bond": "C7-H17", "length_angstrom": 1.087}
{"bond": "C9-H18", "length_angstrom": 1.087}
{"bond": "C9-H19", "length_angstrom": 1.087}
{"bond": "C9-H20", "length_angstrom": 1.088}

{"angle": "C1-C2-C3", "value_degrees": 114.3}
{"angle": "C2-C3-N4", "value_degrees": 122.5}
{"angle": "C3-N4-C5", "value_degrees": 118.6}
{"angle": "N4-C5-O6", "value_degrees": 123.0}
{"angle": "N4-C5-C7", "value_degrees": 114.3}
{"angle": "O6-C5-C7", "value_degrees": 122.7}
{"angle": "C5-C7-S8", "value_degrees": 108.5}
{"angle": "C7-S8-C9", "value_degrees": 99.4}

CC/C=N\C(=O)CSC

{"bond": "C1-C2", "length_angstrom": 1.527}
{"bond": "C2-C3", "length_angstrom": 1.496}
{"bond": "C3=N4", "length_angstrom": 1.270}
{"bond": "N4-C5", "length_angstrom": 1.399}
{"bond": "C5=O6", "length_angstrom": 1.211}
{"bond": "C5-C7", "length_angstrom": 1.508}
{"bond": "C7-S8", "length_angstrom": 1.810}
{"bond": "S8-C9", "length_angstrom": 1.802}
{"bond": "C1-H10", "length_angstrom": 1.090}
{"bond": "C1-H11", "length_angstrom": 1.088}
{"bond": "C1-H12", "length_angstrom": 1.088}
{"bond": "C2-H13", "length_angstrom": 1.093}
{"bond": "C2-H14", "length_angstrom": 1.088}
{"bond": "C3-H15", "length_angstrom": 1.090}
{"bond": "C7-H16", "length_angstrom": 1.087}
{"bond": "C7-H17", "length_angstrom": 1.088}
{"bond": "C9-H18", "length_angstrom": 1.088}
{"bond": "C9-H19", "length_angstrom": 1.088}
{"bond": "C9-H20", "length_angstrom": 1.087}

{"angle": "C1-C2-C3", "value_degrees": 110.9}
{"angle": "C2-C3-N4", "value_degrees": 128.2}
{"angle": "C3-N4-C5", "value_degrees": 122.2}
{"angle": "N4-C5-O6", "value_degrees": 123.2}
{"angle": "N4-C5-C7", "value_degrees": 114.1}
{"angle": "O6-C5-C7", "value_degrees": 122.6}
{"angle": "C5-C7-S8", "value_degrees": 109.2}
{"angle": "C7-S8-C9", "value_degrees": 99.3}

CC/C=N/C(=O)C[Si](C)(C)C

{"bond": "C1-C2", "length_angstrom": 1.517}
{"bond": "C2-C3", "length_angstrom": 1.493}
{"bond": "C3=N4", "length_angstrom": 1.272}
{"bond": "N4-C5", "length_angstrom": 1.421}
{"bond": "C5=O6", "length_angstrom": 1.212}
{"bond": "C5-C7", "length_angstrom": 1.489}
{"bond": "C7-Si8", "length_angstrom": 1.899}
{"bond": "Si8-C9", "length_angstrom": 1.863}
{"bond": "Si8-C10", "length_angstrom": 1.867}
{"bond": "Si8-C11", "length_angstrom": 1.862}
{"bond": "C1-H12", "length_angstrom": 1.088}
{"bond": "C1-H13", "length_angstrom": 1.088}
{"bond": "C1-H14", "length_angstrom": 1.088}
{"bond": "C2-H15", "length_angstrom": 1.094}
{"bond": "C2-H16", "length_angstrom": 1.094}
{"bond": "C3-H17", "length_angstrom": 1.094}
{"bond": "C7-H18", "length_angstrom": 1.091}
{"bond": "C7-H19", "length_angstrom": 1.090}
{"bond": "C9-H20", "length_angstrom": 1.091}
{"bond": "C9-H21", "length_angstrom": 1.091}
{"bond": "C9-H22", "length_angstrom": 1.090}
{"bond": "C10-H23", "length_angstrom": 1.091}
{"bond": "C10-H24", "length_angstrom": 1.091}
{"bond": "C10-H25", "length_angstrom": 1.091}
{"bond": "C11-H26", "length_angstrom": 1.090}
{"bond": "C11-H27", "length_angstrom": 1.091}
{"bond": "C11-H28", "length_angstrom": 1.091}

{"angle": "C1-C2-C3", "value_degrees": 114.2}
{"angle": "C2-C3-N4", "value_degrees": 122.4}
{"angle": "C3-N4-C5", "value_degrees": 116.2}
{"angle": "N4-C5-O6", "value_degrees": 122.1}
{"angle": "N4-C5-C7", "value_degrees": 113.5}
{"angle": "O6-C5-C7", "value_degrees": 124.2}
{"angle": "C5-C7-Si8", "value_degrees": 111.0}
{"angle": "C7-Si8-C9", "value_degrees": 109.5}
{"angle": "C7-Si8-C10", "value_degrees": 107.2}
{"angle": "C7-Si8-C11", "value_degrees": 108.2}
{"angle": "C9-Si8-C10", "value_degrees": 110.3}
{"angle": "C9-Si8-C11", "value_degrees": 110.7}
{"angle": "C10-Si8-C11", "value_degrees": 110.7}

CC/C=N/C(=O)Cc1ccc(N)cc1

{"bond": "C1-C2", "length_angstrom": 1.517}
{"bond": "C2-C3", "length_angstrom": 1.492}
{"bond": "C3=N4", "length_angstrom": 1.270}
{"bond": "N4-C5", "length_angstrom": 1.407}
{"bond": "C5=O6", "length_angstrom": 1.209}
{"bond": "C5-C7", "length_angstrom": 1.515}
{"bond": "C7-C8", "length_angstrom": 1.506}
{"bond": "C8:C9", "length_angstrom": 1.394}
{"bond": "C9:C10", "length_angstrom": 1.388}
{"bond": "C10:C11", "length_angstrom": 1.396}
{"bond": "C11-N12", "length_angstrom": 1.397}
{"bond": "C11:C13", "length_angstrom": 1.395}
{"bond": "C13:C14", "length_angstrom": 1.389}
{"bond": "C14:C8", "length_angstrom": 1.393}
{"bond": "C1-H15", "length_angstrom": 1.088}
{"bond": "C1-H16", "length_angstrom": 1.088}
{"bond": "C1-H17", "length_angstrom": 1.088}
{"bond": "C2-H18", "length_angstrom": 1.094}
{"bond": "C2-H19", "length_angstrom": 1.094}
{"bond": "C3-H20", "length_angstrom": 1.094}
{"bond": "C7-H21", "length_angstrom": 1.090}
{"bond": "C7-H22", "length_angstrom": 1.088}
{"bond": "C9-H23", "length_angstrom": 1.083}
{"bond": "C10-H24", "length_angstrom": 1.082}
{"bond": "N12-H25", "length_angstrom": 1.006}
{"bond": "N12-H26", "length_angstrom": 1.006}
{"bond": "C13-H27", "length_angstrom": 1.082}
{"bond": "C14-H28", "length_angstrom": 1.082}

{"angle": "C1-C2-C3", "value_degrees": 114.3}
{"angle": "C2-C3-N4", "value_degrees": 122.6}
{"angle": "C3-N4-C5", "value_degrees": 117.6}
{"angle": "N4-C5-O6", "value_degrees": 122.9}
{"angle": "N4-C5-C7", "value_degrees": 113.4}
{"angle": "O6-C5-C7", "value_degrees": 123.7}
{"angle": "C5-C7-C8", "value_degrees": 110.4}
{"angle": "C7-C8-C9", "value_degrees": 120.4}
{"angle": "C7-C8-C14", "value_degrees": 121.5}
{"angle": "C9-C8-C14", "value_degrees": 118.0}
{"angle": "C8-C9-C10", "value_degrees": 121.2}
{"angle": "C9-C10-C11", "value_degrees": 120.5}
{"angle": "C10-C11-N12", "value_degrees": 120.7}
{"angle": "C10-C11-C13", "value_degrees": 118.6}

CC/C=N\C(=O)Cc1ccc(N)cc1

{"bond": "C1-C2", "length_angstrom": 1.527}
{"bond": "C2-C3", "length_angstrom": 1.497}
{"bond": "C3=N4", "length_angstrom": 1.271}
{"bond": "N4-C5", "length_angstrom": 1.402}
{"bond": "C5=O6", "length_angstrom": 1.210}
{"bond": "C5-C7", "length_angstrom": 1.517}
{"bond": "C7-C8", "length_angstrom": 1.507}
{"bond": "C8:C9", "length_angstrom": 1.395}
{"bond": "C9:C10", "length_angstrom": 1.387}
{"bond": "C10:C11", "length_angstrom": 1.397}
{"bond": "C11-N12", "length_angstrom": 1.397}
{"bond": "C11:C13", "length_angstrom": 1.395}
{"bond": "C13:C14", "length_angstrom": 1.390}
{"bond": "C14:C8", "length_angstrom": 1.393}
{"bond": "C1-H15", "length_angstrom": 1.090}
{"bond": "C1-H16", "length_angstrom": 1.088}
{"bond": "C1-H17", "length_angstrom": 1.089}
{"bond": "C2-H18", "length_angstrom": 1.093}
{"bond": "C2-H19", "length_angstrom": 1.088}
{"bond": "C3-H20", "length_angstrom": 1.090}
{"bond": "C7-H21", "length_angstrom": 1.088}
{"bond": "C7-H22", "length_angstrom": 1.090}
{"bond": "C9-H23", "length_angstrom": 1.083}
{"bond": "C10-H24", "length_angstrom": 1.083}
{"bond": "N12-H25", "length_angstrom": 1.006}
{"bond": "N12-H26", "length_angstrom": 1.006}
{"bond": "C13-H27", "length_angstrom": 1.083}
{"bond": "C14-H28", "length_angstrom": 1.082}

{"angle": "C1-C2-C3", "value_degrees": 111.0}
{"angle": "C2-C3-N4", "value_degrees": 128.1}
{"angle": "C3-N4-C5", "value_degrees": 121.5}
{"angle": "N4-C5-O6", "value_degrees": 122.9}
{"angle": "N4-C5-C7", "value_degrees": 113.6}
{"angle": "O6-C5-C7", "value_degrees": 123.4}
{"angle": "C5-C7-C8", "value_degrees": 110.7}
{"angle": "C7-C8-C9", "value_degrees": 120.3}
{"angle": "C7-C8-C14", "value_degrees": 121.7}
{"angle": "C9-C8-C14", "value_degrees": 118.0}
{"angle": "C8-C9-C10", "value_degrees": 121.2}
{"angle": "C9-C10-C11", "value_degrees": 120.5}
{"angle": "C10-C11-N12", "value_degrees": 120.6}
{"angle": "C10-C11-C13", "value_degrees": 118.6}

CC/C=N/C(=O)Cc1ccc(OC)cc1

{"bond": "C1-C2", "length_angstrom": 1.517}
{"bond": "C2-C3", "length_angstrom": 1.492}
{"bond": "C3=N4", "length_angstrom": 1.271}
{"bond": "N4-C5", "length_angstrom": 1.408}
{"bond": "C5=O6", "length_angstrom": 1.208}
{"bond": "C5-C7", "length_angstrom": 1.515}
{"bond": "C7-C8", "length_angstrom": 1.507}
{"bond": "C8:C9", "length_angstrom": 1.389}
{"bond": "C9:C10", "length_angstrom": 1.395}
{"bond": "C10:C11", "length_angstrom": 1.392}
{"bond": "C11-O12", "length_angstrom": 1.360}
{"bond": "O12-C13", "length_angstrom": 1.414}
{"bond": "C11:C14", "length_angstrom": 1.396}
{"bond": "C14:C15", "length_angstrom": 1.384}
{"bond": "C15:C8", "length_angstrom": 1.397}
{"bond": "C1-H16", "length_angstrom": 1.088}
{"bond": "C1-H17", "length_angstrom": 1.088}
{"bond": "C1-H18", "length_angstrom": 1.088}
{"bond": "C2-H19", "length_angstrom": 1.094}
{"bond": "C2-H20", "length_angstrom": 1.094}
{"bond": "C3-H21", "length_angstrom": 1.094}
{"bond": "C7-H22", "length_angstrom": 1.090}
{"bond": "C7-H23", "length_angstrom": 1.088}
{"bond": "C9-H24", "length_angstrom": 1.083}
{"bond": "C10-H25", "length_angstrom": 1.079}
{"bond": "C13-H26", "length_angstrom": 1.091}
{"bond": "C13-H27", "length_angstrom": 1.091}
{"bond": "C13-H28", "length_angstrom": 1.085}
{"bond": "C14-H29", "length_angstrom": 1.081}
{"bond": "C15-H30", "length_angstrom": 1.082}

{"angle": "C1-C2-C3", "value_degrees": 114.3}
{"angle": "C2-C3-N4", "value_degrees": 122.6}
{"angle": "C3-N4-C5", "value_degrees": 117.2}
{"angle": "N4-C5-O6", "value_degrees": 122.9}
{"angle": "N4-C5-C7", "value_degrees": 113.4}
{"angle": "O6-C5-C7", "value_degrees": 123.7}
{"angle": "C5-C7-C8", "value_degrees": 110.4}
{"angle": "C7-C8-C9", "value_degrees": 120.4}
{"angle": "C7-C8-C15", "value_degrees": 121.3}
{"angle": "C9-C8-C15", "value_degrees": 118.2}
{"angle": "C8-C9-C10", "value_degrees": 121.5}
{"angle": "C9-C10-C11", "value_degrees": 119.4}
{"angle": "C10-C11-O12", "value_degrees": 124.5}
{"angle": "C10-C11-C14", "value_degrees": 119.7}